Computed conformers (isolated molecules, atoms numbered as in the SMILES, hydrogens last, ±0.004 eV)

**C[Si](C)(C)CN=C=O**

conformer	shape	energy above the lowest (eV)
1	C1-Si2-C5-N6 180°; Si2-C5-N6-C7 63°	0.000
2	C1-Si2-C5-N6 60°; Si2-C5-N6-C7 179°	0.048

**CN(C)[C@H](CCl)[C@]1(Cl)SCCC[C@H]1[N+](=O)[O-]**

conformer	shape	energy above the lowest (eV)
1	C1-N2-C4-C5 65°; N2-C4-C5-Cl6 65°; N2-C4-C7-Cl8 -165°; C12-C13-N14-O15 -68°; C4 on C7 equatorial; Cl8 on C7 axial; N14 on C13 equatorial	0.000
2	C1-N2-C4-C5 -100°; N2-C4-C5-Cl6 67°; N2-C4-C7-Cl8 -156°; C12-C13-N14-O15 93°	0.005
3	C1-N2-C4-C5 -127°; N2-C4-C5-Cl6 76°; N2-C4-C7-Cl8 -46°; C12-C13-N14-O15 49°; C4 on C7 equatorial; Cl8 on C7 axial; N14 on C13 equatorial	0.047
4	C1-N2-C4-C5 29°; N2-C4-C5-Cl6 67°; N2-C4-C7-Cl8 -164°; C12-C13-N14-O15 -134°	0.115
5	C1-N2-C4-C5 -107°; N2-C4-C5-Cl6 68°; N2-C4-C7-Cl8 -172°; C12-C13-N14-O15 68°; C4 on C7 axial; Cl8 on C7 equatorial; N14 on C13 axial	0.139

**CN(C)[C@H](CCl)[C@]1(Cl)SCCC[C@@H]1[N+](=O)[O-]**

conformer	shape	energy above the lowest (eV)
1	C1-N2-C4-C5 -102°; N2-C4-C5-Cl6 66°; N2-C4-C7-Cl8 -159°; C12-C13-N14-O15 -68°; C4 on C7 equatorial; Cl8 on C7 axial; N14 on C13 axial	0.000
2	C1-N2-C4-C5 37°; N2-C4-C5-Cl6 65°; N2-C4-C7-Cl8 85°; C12-C13-N14-O15 -55°; C4 on C7 equatorial; Cl8 on C7 axial; N14 on C13 axial	0.041
3	C1-N2-C4-C5 -82°; N2-C4-C5-Cl6 160°; N2-C4-C7-Cl8 91°; C12-C13-N14-O15 -102°; C4 on C7 equatorial; Cl8 on C7 axial; N14 on C13 axial	0.080
4	C1-N2-C4-C5 -106°; N2-C4-C5-Cl6 65°; N2-C4-C7-Cl8 177°; C12-C13-N14-O15 116°; C4 on C7 axial; Cl8 on C7 equatorial; N14 on C13 equatorial	0.112
5	C1-N2-C4-C5 71°; N2-C4-C5-Cl6 65°; N2-C4-C7-Cl8 79°; C12-C13-N14-O15 -50°; C4 on C7 equatorial; Cl8 on C7 axial; N14 on C13 axial	0.146

**N#Cc1ccc(CC(=O)C(=O)CBr)cc1**

conformer	shape	energy above the lowest (eV)
1	C5-C6-C7-C8 96°; C6-C7-C8-O9 109°; C7-C8-C10-O11 -31°; C8-C10-C12-Br13 -73°	0.000
2	C5-C6-C7-C8 79°; C6-C7-C8-O9 -90°; C7-C8-C10-O11 -9°; C8-C10-C12-Br13 -79°	0.046
3	C5-C6-C7-C8 74°; C6-C7-C8-O9 -89°; C7-C8-C10-O11 -8°; C8-C10-C12-Br13 -78°	0.046
4	C5-C6-C7-C8 -91°; C6-C7-C8-O9 6°; C7-C8-C10-O11 -25°; C8-C10-C12-Br13 -72°	0.066
5	C5-C6-C7-C8 -96°; C6-C7-C8-O9 -100°; C7-C8-C10-O11 14°; C8-C10-C12-Br13 -179°	0.072

**Oc1nsnc1CCCc1c[nH]c2c1C[C@H]1CCO[C@H]1C2**

conformer	shape	energy above the lowest (eV)
1	H22-O1-C2-N3 0°; N5-C6-C7-C8 -126°; C6-C7-C8-C9 63°; C7-C8-C9-C10 -71°; C8-C9-C10-C11 -62°	0.000
2	H22-O1-C2-N3 141°; N5-C6-C7-C8 -72°; C6-C7-C8-C9 -55°; C7-C8-C9-C10 -56°; C8-C9-C10-C11 -44°	0.001
3	H22-O1-C2-N3 154°; N5-C6-C7-C8 -82°; C6-C7-C8-C9 -58°; C7-C8-C9-C10 -59°; C8-C9-C10-C11 -35°	0.005
4	H22-O1-C2-N3 -156°; N5-C6-C7-C8 85°; C6-C7-C8-C9 57°; C7-C8-C9-C10 60°; C8-C9-C10-C11 27°	0.022

**Oc1nsnc1CCCc1c[nH]c2c1C[C@H]1CCO[C@@H]1C2**

conformer	shape	energy above the lowest (eV)
1	H22-O1-C2-N3 -3°; N5-C6-C7-C8 -120°; C6-C7-C8-C9 80°; C7-C8-C9-C10 -56°; C8-C9-C10-C11 112°	0.000
2	H22-O1-C2-N3 0°; N5-C6-C7-C8 -29°; C6-C7-C8-C9 -59°; C7-C8-C9-C10 -48°; C8-C9-C10-C11 -65°	0.024
3	H22-O1-C2-N3 1°; N5-C6-C7-C8 105°; C6-C7-C8-C9 -64°; C7-C8-C9-C10 -64°; C8-C9-C10-C11 99°	0.047
4	H22-O1-C2-N3 144°; N5-C6-C7-C8 -73°; C6-C7-C8-C9 -55°; C7-C8-C9-C10 -57°; C8-C9-C10-C11 -41°	0.055
5	H22-O1-C2-N3 1°; N5-C6-C7-C8 110°; C6-C7-C8-C9 -66°; C7-C8-C9-C10 -62°; C8-C9-C10-C11 -55°	0.082